Acidities (computed, isolated molecules, 298.15 K, ±0.4 kcal/mol)

CC(S)CBr

ion formed: atom | deprotonation enthalpy (kcal/mol)
- CC([S-])CBr: S | 341.1

CC(S)CC(=O)O

- CC([S-])CC(=O)O: S | 333.2
- CC(S)CC(=O)[O-]: O | 337.7
- CC(S)[CH-]C(=O)O: C | 359.6

CC(S)CC(F)(F)F

- CC([S-])CC(F)(F)F: S | 344.3

CC(S)CC(N)=O

- CC([S-])CC(N)=O: S | 339.3
- CC(S)[CH-]C(N)=O: C | 365.3

CC(S)CC1CC1

- CC([S-])CC1CC1: S | 351.9

CC(S)CCN

- CC([S-])CCN: S | 348.9

CC(S)CF

- CC([S-])CF: S | 345.9

CC(S)CN(C)C

- CC([S-])CN(C)C: S | 352.9

CC(S)CS(C)(=O)=O

- CC([S-])CS(C)(=O)=O: S | 337.2
- CC(S)[CH-]S(C)(=O)=O: C | 358.7
- [CH2-]S(=O)(=O)CC(C)S: C | 360.0

CCC(C)CNC(C)=O

- CCC(C)C[N-]C(C)=O: N | 359.0
- [CH2-]C(=O)NCC(C)CC: C | 375.5